**Electron affinities of radicals (computed, gas phase, 298.15 K, machine-learned potential, ±2 kJ/mol)**

radical	anion	electron affinity (kJ/mol)
[NH]Cc1ccc(CO)o1	[NH-]Cc1ccc(CO)o1	112.1
NCc1ccc(C[O])o1	NCc1ccc(C[O-])o1	213.9